Calculated bond lengths and angles of CS(=O)(=O)[C@@H]1SC[C@H](O)[C@@H](F)[C@@H]1NO (isolated molecules, atoms numbered as in the SMILES, hydrogens last)

bond: length (Å)
C1-S2: 1.766
S2=O3: 1.440
S2=O4: 1.434
S2-C5: 1.812
C5-S6: 1.805
S6-C7: 1.806
C7-C8: 1.514
C8-O9: 1.413
C8-C10: 1.515
C10-F11: 1.400
C10-C12: 1.524
C12-N13: 1.458
N13-O14: 1.430
C12-C5: 1.542

angle: value (degrees)
C1-S2-O3: 106.2
C1-S2-O4: 108.8
C1-S2-C5: 103.7
O3-S2-O4: 119.6
O3-S2-C5: 108.6
O4-S2-C5: 108.8
S2-C5-S6: 111.2
S2-C5-C12: 115.6
S6-C5-C12: 111.3
C5-S6-C7: 100.0
S6-C7-C8: 111.2
C7-C8-O9: 106.8
C7-C8-C10: 111.3
O9-C8-C10: 110.6